Deprotonation enthalpies (computed, gas phase, 298.15 K, ±2 kJ/mol)

C#CC(NC(N)=O)C(=O)O:

ion formed: atom; deprotonation enthalpy (kJ/mol)
C#CC(NC(N)=O)C(=O)[O-]: O; 1366
C#CC([N-]C(N)=O)C(=O)O: N; 1403
C#CC(NC([NH-])=O)C(=O)O: N; 1405
C#C[C-](NC(N)=O)C(=O)O: C; 1409
[C-]#CC(NC(N)=O)C(=O)O: C; 1467

NC=CC=CC=O:

[NH-]C=CC=CC=O: N; 1423